Calculated conformers (isolated molecules, atoms numbered as in the SMILES, hydrogens last, from a machine-learned potential, ±0.1 kcal/mol):

CC(=O)NC/C=C\c1cccc([N+](=O)[O-])c1

conformer: shape | relative energy (kcal/mol)
- 1: C1-C2-N4-C5 -178°; C2-N4-C5-C6 91°; N4-C5-C6-C7 -129°; C6-C7-C8-C9 44°; C11-C12-N13-O14 -180° | 0.00
- 2: C1-C2-N4-C5 -176°; C2-N4-C5-C6 -72°; N4-C5-C6-C7 -100°; C6-C7-C8-C9 -140°; C11-C12-N13-O14 -7° | 0.48
- 3: C1-C2-N4-C5 -177°; C2-N4-C5-C6 84°; N4-C5-C6-C7 134°; C6-C7-C8-C9 42°; C11-C12-N13-O14 178° | 0.80
- 4: C1-C2-N4-C5 179°; C2-N4-C5-C6 -79°; N4-C5-C6-C7 -137°; C6-C7-C8-C9 144°; C11-C12-N13-O14 2° | 0.81
- 5: C1-C2-N4-C5 176°; C2-N4-C5-C6 131°; N4-C5-C6-C7 139°; C6-C7-C8-C9 39°; C11-C12-N13-O14 -2° | 1.05

CSc1ccc([N+](=O)[O-])[nH]1

- 1: C1-S2-C3-C4 92°; C5-C6-N7-O8 -1° | 0.00
- 2: C1-S2-C3-C4 -1°; C5-C6-N7-O8 0° | 0.64

16
CSc1ccc([N+](=O)[O-])[nH]1 conformer 1, 0.00 kcal/mol
C 2.9444 -0.3484 -0.2973
S 1.7045 -1.6643 -0.4051
C 0.2425 -0.7174 -0.4010
C -0.4959 -0.1957 -1.4528
C -1.6102 0.4779 -0.9111
C -1.5057 0.3343 0.4531
N -2.3577 0.7993 1.4933
O -3.3439 1.4458 1.1735
O -2.0348 0.5130 2.6453
N -0.3949 -0.3818 0.7610
H 2.8661 0.3149 -1.1536
H 3.9124 -0.8446 -0.3096
H 2.8386 0.2106 0.6278
H -0.2445 -0.3038 -2.4929
H -2.3954 1.0010 -1.4254
H -0.1256 -0.6407 1.6949

16
CSc1ccc([N+](=O)[O-])[nH]1 conformer 2, 0.64 kcal/mol
C -1.4546 -1.0799 2.5252
S -0.9086 -1.8942 1.0197
C -0.2130 -0.5241 0.2017
C -0.1002 0.8134 0.5557
C 0.5577 1.4806 -0.5020
C 0.8174 0.5259 -1.4520
N 1.4538 0.6258 -2.7124
O 1.8562 1.7254 -3.0658
O 1.5556 -0.4133 -3.3672
N 0.3521 -0.6855 -1.0261
H -0.6079 -0.6638 3.0646
H -2.1827 -0.3052 2.2991
H -1.9242 -1.8517 3.1285
H -0.4517 1.2564 1.4695
H 0.8159 2.5212 -0.5742
H 0.4343 -1.5310 -1.5644

CO/C=C(/P(C)C)C1(C(=O)Cc2c[nH]cn2)CCC1

- 1: C1-O2-C3-C4 163°; C3-C4-P5-C6 11°; C3-C4-C8-C9 -66°; C4-C8-C9-O10 136°; C8-C9-C11-C12 107° | 0.00
- 2: C1-O2-C3-C4 165°; C3-C4-P5-C6 -99°; C3-C4-C8-C9 -66°; C4-C8-C9-O10 137°; C8-C9-C11-C12 107° | 0.69
- 3: C1-O2-C3-C4 176°; C3-C4-P5-C6 5°; C3-C4-C8-C9 -51°; C4-C8-C9-O10 138°; C8-C9-C11-C12 -101° | 0.82
- 4: C1-O2-C3-C4 -179°; C3-C4-P5-C6 -3°; C3-C4-C8-C9 58°; C4-C8-C9-O10 -141°; C8-C9-C11-C12 157° | 1.58
- 5: C1-O2-C3-C4 179°; C3-C4-P5-C6 1°; C3-C4-C8-C9 -62°; C4-C8-C9-O10 153°; C8-C9-C11-C12 -47° | 2.44

Nc1ccc(COC[N+](=O)[O-])cc1

- 1: H14-N1-C2-C3 26°; C4-C5-C6-O7 109°; C5-C6-O7-C8 -55°; C6-O7-C8-N9 -76°; O7-C8-N9-O10 1° | 0.00
- 2: H14-N1-C2-C3 157°; C4-C5-C6-O7 109°; C5-C6-O7-C8 -52°; C6-O7-C8-N9 -76°; O7-C8-N9-O10 3° | 0.01
- 3: H14-N1-C2-C3 26°; C4-C5-C6-O7 78°; C5-C6-O7-C8 -170°; C6-O7-C8-N9 79°; O7-C8-N9-O10 -180° | 1.12
- 4: H14-N1-C2-C3 -27°; C4-C5-C6-O7 76°; C5-C6-O7-C8 62°; C6-O7-C8-N9 -89°; O7-C8-N9-O10 160° | 1.48
- 5: H14-N1-C2-C3 25°; C4-C5-C6-O7 55°; C5-C6-O7-C8 62°; C6-O7-C8-N9 173°; O7-C8-N9-O10 91° | 5.58